Vibrations of COC(=O)CO/C=C\OC(C)=O, C7H10O5, computed (gas phase, harmonic)

Frequencies (harmonic, cm-1): 14, 41, 77, 88, 110, 128, 146, 170, 188, 219, 268, 311, 349, 411, 505, 522, 594, 606, 645, 686, 748, 775, 865, 907, 919, 984, 1015, 1053, 1068, 1075, 1089, 1179, 1185, 1221, 1253, 1301, 1326, 1351, 1385, 1410, 1421, 1479, 1483, 1486, 1489, 1497, 1505, 1740, 1793, 1818, 3060, 3066, 3083, 3135, 3138, 3148, 3182, 3186, 3226, 3254
Zero-point energy: 450.8 kJ/mol
Entropy at 298.15 K (vibrations below 60 cm^-1 counted as 60): 476.6 J/(mol K)
Rotational constants (GHz): 1.146, 0.835, 0.645